## Electron affinities of radicals, calculated (isolated molecules, 298.15 K, ±0.5 kcal/mol)

radical: anion, electron affinity (kcal/mol)
- CSC1CCC[C]1C(=O)O: CSC1CCC[C-]1C(=O)O, 43.1
- CCCC[CH]S(C)(=O)=O: CCCC[CH-]S(C)(=O)=O, 45.8
- [CH2]C(=O)OC(C)SC: [CH2-]C(=O)OC(C)SC, 47.8
- COC[CH]C(=O)OC(C)Cc1ccccc1: COC[CH-]C(=O)OC(C)Cc1ccccc1, 50.2
- NCCC=C[S]: NCCC=C[S-], 51.1
- [CH2]S(=O)(=O)CCCCC: [CH2-]S(=O)(=O)CCCCC, 51.6
- [CH2]S(=O)NC(=O)NC(C)C: [CH2-]S(=O)NC(=O)NC(C)C, 58.9
- NC[CH]C(=O)Cl: NC[CH-]C(=O)Cl, 60.0
- [CH2]C(=O)Oc1c[nH]c(=O)nc1N: [CH2-]C(=O)Oc1c[nH]c(=O)nc1N, 63.2
- CC(C)NC(=O)[N]S(C)=O: CC(C)NC(=O)[N-]S(C)=O, 68.8
- CSC1=Cc2cccc(C(N)=O)c2[N]1: CSc1cc2cccc(C(N)=O)c2[n-]1, 70.0
- CC(C)[N]C(=O)NS(C)=O: CC(C)[N-]C(=O)NS(C)=O, 72.4
- CC(=O)OC1=C[N]C(=O)N=C1N: CC(=O)Oc1c[n-]c(=O)nc1N, 74.0
- COC(=O)[CH]S(=O)(=O)NCBr: COC(=O)[CH-]S(=O)(=O)NCBr, 75.3
- CSc1cc2cccc(C([NH])=O)c2[nH]1: CSc1cc2cccc(C([NH-])=O)c2[nH]1, 77.0
- CC(=O)Oc1c[nH]c(=O)nc1[NH]: CC(=O)Oc1c[nH]c(=O)nc1[NH-], 79.2
- CSC1CCCC1C([O])=O: CSC1CCCC1C(=O)[O-], 84.2